Geometry, calculated (isolated molecules, Å, at the energy minimum)

**C/N=C(/CC(F)(F)F)C(C)(C)C, C8H14F3N**

Rotational constants (GHz): 1.360, 0.666, 0.552

26
C8H14F3N
C -1.27 1.47 -1.83
N -1.46 0.23 -1.10
C -0.71 -0.19 -0.16
C -1.15 -1.55 0.35
C -0.50 -2.70 -0.39
F -0.74 -2.67 -1.70
F -0.96 -3.87 0.07
F 0.83 -2.73 -0.24
C 0.51 0.50 0.47
C 0.96 -0.20 1.75
C 0.17 1.95 0.87
C 1.69 0.47 -0.51
H -1.92 2.23 -1.41
H -0.25 1.86 -1.84
H -1.59 1.30 -2.85
H -0.95 -1.71 1.41
H -2.22 -1.65 0.17
H 1.83 0.33 2.15
H 1.25 -1.23 1.58
H 0.19 -0.17 2.52
H -0.71 1.97 1.51
H 1.01 2.37 1.42
H -0.02 2.59 0.02
H 1.46 0.96 -1.46
H 1.99 -0.55 -0.73
H 2.55 0.99 -0.07

**C/N=C(\CC(F)(F)F)C(C)(C)C, C8H14F3N**

Rotational constants (GHz): 1.304, 0.680, 0.549

26
C8H14F3N
C -0.65 -0.55 -2.71
N -0.74 0.23 -1.49
C -0.20 -0.12 -0.40
C 0.61 -1.41 -0.21
C 2.02 -1.37 -0.73
F 2.64 -2.53 -0.45
F 2.75 -0.39 -0.18
F 2.08 -1.20 -2.06
C -0.45 0.72 0.85
C 0.84 1.05 1.59
C -1.38 -0.08 1.77
C -1.15 2.03 0.47
H -0.36 -1.59 -2.57
H 0.07 -0.09 -3.37
H -1.62 -0.52 -3.20
H 0.12 -2.24 -0.70
H 0.69 -1.65 0.85
H 1.37 0.16 1.93
H 1.52 1.63 0.96
H 0.61 1.65 2.47
H -1.61 0.52 2.66
H -0.92 -1.01 2.11
H -2.32 -0.31 1.27
H -0.53 2.62 -0.20
H -1.32 2.61 1.38
H -2.10 1.85 -0.02